Conformers, computed (gas phase, atoms numbered as in the SMILES, hydrogens last, machine-learned potential, ±0.4 kJ/mol)

**Cc1nc(CCO)c(CC#N)s1**

| conformer | shape | relative energy (kJ/mol) |
| --- | --- | --- |
| 1 | N3-C4-C5-C6 42°; C4-C5-C6-O7 -70°; C5-C6-O7-H20 53°; C4-C8-C9-C10 79°; hydrogen bond O7-H···N3 2.05 Å | 0.00 |
| 2 | N3-C4-C5-C6 44°; C4-C5-C6-O7 -70°; C5-C6-O7-H20 52°; C4-C8-C9-C10 -98°; hydrogen bond O7-H···N3 2.04 Å | 0.39 |
| 3 | N3-C4-C5-C6 88°; C4-C5-C6-O7 68°; C5-C6-O7-H20 -174°; C4-C8-C9-C10 -85° | 2.54 |
| 4 | N3-C4-C5-C6 -103°; C4-C5-C6-O7 -68°; C5-C6-O7-H20 -69°; C4-C8-C9-C10 38° | 4.03 |
| 5 | N3-C4-C5-C6 77°; C4-C5-C6-O7 -178°; C5-C6-O7-H20 -176°; C4-C8-C9-C10 79° | 9.21 |

**Cc1nc(CCO)ccc1CCO**

| conformer | shape | relative energy (kJ/mol) |
| --- | --- | --- |
| 1 | N3-C4-C5-C6 -34°; C4-C5-C6-O7 70°; C5-C6-O7-H21 -55°; C9-C10-C11-C12 91°; C10-C11-C12-O13 -63°; hydrogen bond O7-H···N3 2.01 Å | 0.00 |
| 2 | N3-C4-C5-C6 35°; C4-C5-C6-O7 -69°; C5-C6-O7-H21 53°; C9-C10-C11-C12 90°; C10-C11-C12-O13 -62°; hydrogen bond O7-H···N3 2.01 Å | 0.06 |
| 3 | N3-C4-C5-C6 47°; C4-C5-C6-O7 -70°; C5-C6-O7-H21 47°; C9-C10-C11-C12 -78°; C10-C11-C12-O13 -61°; hydrogen bond O7-H···N3 2.00 Å | 0.90 |
| 4 | N3-C4-C5-C6 48°; C4-C5-C6-O7 -70°; C5-C6-O7-H21 47°; C9-C10-C11-C12 -87°; C10-C11-C12-O13 66°; hydrogen bond O7-H···N3 1.99 Å | 3.00 |
| 5 | N3-C4-C5-C6 -35°; C4-C5-C6-O7 70°; C5-C6-O7-H21 -54°; C9-C10-C11-C12 -88°; C10-C11-C12-O13 -176°; hydrogen bond O7-H···N3 2.01 Å | 4.22 |

**Cc1nc(CCc2cnc(N(C)C)cn2)c(C#N)[nH]1**

| conformer | shape | relative energy (kJ/mol) |
| --- | --- | --- |
| 1 | N3-C4-C5-C6 87°; C4-C5-C6-C7 67°; C5-C6-C7-C8 -100°; N9-C10-N11-C12 16° | 0.00 |
| 2 | N3-C4-C5-C6 -73°; C4-C5-C6-C7 -60°; C5-C6-C7-C8 110°; N9-C10-N11-C12 168° | 2.96 |
| 3 | N3-C4-C5-C6 72°; C4-C5-C6-C7 60°; C5-C6-C7-C8 -112°; N9-C10-N11-C12 -169° | 2.97 |

**Cc1nc(CCc2n[nH]c3c2[C@@H](C#N)CO3)n[nH]1**

| conformer | shape | relative energy (kJ/mol) |
| --- | --- | --- |
| 1 | N3-C4-C5-C6 -50°; C4-C5-C6-C7 -80°; C5-C6-C7-N8 -144° | 0.00 |
| 2 | N3-C4-C5-C6 -48°; C4-C5-C6-C7 -80°; C5-C6-C7-N8 -149° | 1.49 |
| 3 | N3-C4-C5-C6 140°; C4-C5-C6-C7 -79°; C5-C6-C7-N8 -152° | 1.99 |
| 4 | N3-C4-C5-C6 55°; C4-C5-C6-C7 71°; C5-C6-C7-N8 86° | 2.56 |
| 5 | N3-C4-C5-C6 61°; C4-C5-C6-C7 70°; C5-C6-C7-N8 81° | 2.64 |

**Cc1nc(CNC#N)sc1F**

| conformer | shape | relative energy (kJ/mol) |
| --- | --- | --- |
| 1 | N3-C4-C5-N6 -26°; C4-C5-N6-C7 166° | 0.00 |
| 2 | N3-C4-C5-N6 48°; C4-C5-N6-C7 75° | 0.41 |
| 3 | N3-C4-C5-N6 -28°; C4-C5-N6-C7 168° | 3.71 |
| 4 | N3-C4-C5-N6 -97°; C4-C5-N6-C7 65° | 6.84 |
| 5 | N3-C4-C5-N6 100°; C4-C5-N6-C7 -177° | 10.14 |

**Cc1nc(CN[C@@]2(CN)CCC[C@@H](CN)[C@H]2C)cs1**

| conformer | shape | relative energy (kJ/mol) |
| --- | --- | --- |
| 1 | N3-C4-C5-N6 60°; C4-C5-N6-C7 -158°; C5-N6-C7-C8 57°; N6-C7-C8-N9 47°; C7-C8-N9-H28 64°; N6 on C7 equatorial; C8 on C7 axial; C14 on C13 equatorial; C17 on C16 axial | 0.00 |
| 2 | N3-C4-C5-N6 140°; C4-C5-N6-C7 -98°; C5-N6-C7-C8 67°; N6-C7-C8-N9 66°; C7-C8-N9-H28 -60°; N6 on C7 equatorial; C8 on C7 axial; C14 on C13 equatorial; C17 on C16 axial | 6.79 |
| 3 | N3-C4-C5-N6 168°; C4-C5-N6-C7 167°; C5-N6-C7-C8 57°; N6-C7-C8-N9 -78°; C7-C8-N9-H28 -76°; N6 on C7 equatorial; C8 on C7 axial; C14 on C13 equatorial; C17 on C16 axial | 7.33 |
| 4 | N3-C4-C5-N6 162°; C4-C5-N6-C7 -101°; C5-N6-C7-C8 68°; N6-C7-C8-N9 -82°; C7-C8-N9-H28 -163°; N6 on C7 equatorial; C8 on C7 axial; C14 on C13 equatorial; C17 on C16 axial | 7.47 |
| 5 | N3-C4-C5-N6 -70°; C4-C5-N6-C7 169°; C5-N6-C7-C8 -67°; N6-C7-C8-N9 -56°; C7-C8-N9-H28 171°; N6 on C7 equatorial; C8 on C7 axial; C14 on C13 equatorial; C17 on C16 axial | 8.37 |